Bond dissociation enthalpy by substituent (computed, isolated molecules, 298.15 K, ±0.03 eV):

| substituent | molecule | product | bond dissociation enthalpy (eV) |
| --- | --- | --- | --- |
| dihydroxyboryl | NC(CCO)C(=O)NCB(O)O | NC([C]=O)CCO + [NH]CB(O)O | 4.301 |
| phenoxy | NC(CCO)C(=O)NCOc1ccccc1 | NC([C]=O)CCO + [NH]COc1ccccc1 | 4.250 |
| H | CNC(=O)C(N)CCO | C[NH] + NC([C]=O)CCO | 4.260 |
| phenyl | NC(CCO)C(=O)NCc1ccccc1 | NC([C]=O)CCO + [NH]Cc1ccccc1 | 4.331 |
| hydroxy | NC(CCO)C(=O)NCO | NC([C]=O)CCO + [NH]CO | 4.269 |
| mercapto | NC(CCO)C(=O)NCS | NC([C]=O)CCO + [NH]CS | 4.281 |

| substituent | molecule | product | bond dissociation enthalpy (eV) |
| --- | --- | --- | --- |
| dimethylamino | CN(C)CNS(=O)(=O)c1cccc(C(F)(F)F)c1 | CN(C)CNS(=O)(=O)c1[c]ccc(C(F)(F)F)c1 + [H] | 4.978 |
| hydroxymethyl | O=S(=O)(NCCO)c1cccc(C(F)(F)F)c1 | O=S(=O)(NCCO)c1[c]ccc(C(F)(F)F)c1 + [H] | 4.954 |
| chloro | O=S(=O)(NCCl)c1cccc(C(F)(F)F)c1 | O=S(=O)(NCCl)c1[c]ccc(C(F)(F)F)c1 + [H] | 4.975 |
| carboxy | O=C(O)CNS(=O)(=O)c1cccc(C(F)(F)F)c1 | O=C(O)CNS(=O)(=O)c1[c]ccc(C(F)(F)F)c1 + [H] | 4.993 |
| methyl | CCNS(=O)(=O)c1cccc(C(F)(F)F)c1 | CCNS(=O)(=O)c1[c]ccc(C(F)(F)F)c1 + [H] | 4.977 |
| carbamoyl | NC(=O)CNS(=O)(=O)c1cccc(C(F)(F)F)c1 | NC(=O)CNS(=O)(=O)c1[c]ccc(C(F)(F)F)c1 + [H] | 4.996 |
| fluoro | O=S(=O)(NCF)c1cccc(C(F)(F)F)c1 | O=S(=O)(NCF)c1[c]ccc(C(F)(F)F)c1 + [H] | 4.983 |
| aminomethyl | NCCNS(=O)(=O)c1cccc(C(F)(F)F)c1 | NCCNS(=O)(=O)c1[c]ccc(C(F)(F)F)c1 + [H] | 4.974 |